Calculated heats of reaction (isolated molecules, 298.15 K, ±0.03 eV)

reaction                                             type                                ΔH (eV)  Gibbs energy of reaction (eV)
FC(F)(F)C1CCOCC1 + C = CC1CCOCC1 + FC(F)F            exchange of groups with methane     0.496    0.425
FC(F)(F)C1CCOCC1 + ClCl = FC(F)(F)C1CCOCC1Cl + Cl    chlorination of a saturated carbon  -1.192   -1.162
FC(F)(F)C1CCOCC1 + ClCl = FC(F)(F)C1(Cl)CCOCC1 + Cl  chlorination of a saturated carbon  -1.196   -1.145
N#CC1CCOCC1 + O = NC(=O)C1CCOCC1                     addition of water to the C≡N bond   -0.729   -0.267
N#CC1CCOCC1 + ClCl = N#CC1CCOCC1Cl + Cl              chlorination of a saturated carbon  -1.250   -1.225
N#CC1CCOCC1 + C = C#N + CC1CCOCC1                    exchange of groups with methane     0.471    0.458
N#CC1CCOCC1 + ClCl = N#CC1(Cl)CCOCC1 + Cl            chlorination of a saturated carbon  -1.174   -1.144
O=C(O)C1CCOCC1 + C = CC1CCOCC1 + O=CO                exchange of groups with methane     0.463    0.390
O=C(O)C1CCOCC1 + CO = COC(=O)C1CCOCC1 + O            esterification with methanol        -0.213   -0.162
O=C(O)C1CCOCC1 + ClCl = O=C(O)C1CCOC(Cl)C1 + Cl      chlorination of a saturated carbon  -1.432   -1.381
O=C(O)C1CCOCC1 = C1CCOCC1 + O=C=O                    loss of carbon dioxide              -0.241   -0.698